**Computed reaction energies (gas phase, 298.15 K, from a machine-learned potential, ±2 kJ/mol)**

{"reaction": "FC(Cl)CS + O (water) ⇌ OC(F)CS + Cl (hydrogen chloride)", "reaction_enthalpy_kj_per_mol": -20.5, "delta_g_kj_per_mol": -16.3}
{"reaction": "FC(Cl)CS + ClCl (chlorine) ⇌ FC(Cl)(Cl)CS + Cl (hydrogen chloride)", "reaction_enthalpy_kj_per_mol": -108.1, "delta_g_kj_per_mol": -104.8}
{"reaction": "FC(Cl)CS + C (methane) ⇌ CC(F)Cl + CS (methanethiol)", "reaction_enthalpy_kj_per_mol": 10.5, "delta_g_kj_per_mol": 1.8}
{"reaction": "FC(Cl)CS + C (methane) ⇌ CCS + FCCl", "reaction_enthalpy_kj_per_mol": 32.9, "delta_g_kj_per_mol": 23.4}
{"reaction": "FC(Cl)CS ⇌ FC=CS + Cl (hydrogen chloride)", "reaction_enthalpy_kj_per_mol": 66.0, "delta_g_kj_per_mol": 21.6}
{"reaction": "FC(Cl)CS + ClCl (chlorine) ⇌ FC(Cl)C(S)Cl + Cl (hydrogen chloride)", "reaction_enthalpy_kj_per_mol": -101.5, "delta_g_kj_per_mol": -98.7}
{"reaction": "FC(F)CC(F)C1CO1 + C (methane) ⇌ CCC(F)C1CO1 + FCF", "reaction_enthalpy_kj_per_mol": 34.2, "delta_g_kj_per_mol": 27.2}
{"reaction": "FC(F)CC(F)C1CO1 + ClCl (chlorine) ⇌ FC(F)CC(F)(Cl)C1CO1 + Cl (hydrogen chloride)", "reaction_enthalpy_kj_per_mol": -123.1, "delta_g_kj_per_mol": -117.4}
{"reaction": "FC(F)CC(F)C1CO1 + ClCl (chlorine) ⇌ FC(F)CC(F)C1(Cl)CO1 + Cl (hydrogen chloride)", "reaction_enthalpy_kj_per_mol": -128.7, "delta_g_kj_per_mol": -124.2}
{"reaction": "FC(F)CC(F)C1CO1 + O (water) ⇌ OCC(O)C(F)CC(F)F", "reaction_enthalpy_kj_per_mol": -97.1, "delta_g_kj_per_mol": -51.3}
{"reaction": "FC(F)CC(F)C1CO1 + C (methane) ⇌ CCC(F)F + FCC1CO1 (fluoromethyloxirane)", "reaction_enthalpy_kj_per_mol": 26.8, "delta_g_kj_per_mol": 17.6}
{"reaction": "FCC(F)CS + ClCl (chlorine) ⇌ FC(Cl)C(F)CS + Cl (hydrogen chloride)", "reaction_enthalpy_kj_per_mol": -123.2, "delta_g_kj_per_mol": -120.7}
{"reaction": "FCC(F)CS + C (methane) ⇌ CC(F)CF + CS (methanethiol)", "reaction_enthalpy_kj_per_mol": 12.1, "delta_g_kj_per_mol": 2.9}
{"reaction": "FCC(F)CS + ClCl (chlorine) ⇌ FCC(F)C(S)Cl + Cl (hydrogen chloride)", "reaction_enthalpy_kj_per_mol": -108.2, "delta_g_kj_per_mol": -105.4}
{"reaction": "FCC(F)CS + C (methane) ⇌ CC(F)CS + CF (fluoromethane)", "reaction_enthalpy_kj_per_mol": 13.7, "delta_g_kj_per_mol": 8.5}
{"reaction": "FCC(F)Cl + C (methane) ⇌ CC(F)Cl + CF (fluoromethane)", "reaction_enthalpy_kj_per_mol": 8.6, "delta_g_kj_per_mol": 3.8}
{"reaction": "FCC(F)Cl + C (methane) ⇌ CCF + FCCl", "reaction_enthalpy_kj_per_mol": 18.8, "delta_g_kj_per_mol": 10.1}
{"reaction": "FCC(F)Cl + O (water) ⇌ OC(F)CF + Cl (hydrogen chloride)", "reaction_enthalpy_kj_per_mol": -15.8, "delta_g_kj_per_mol": -12.5}
{"reaction": "FCC(F)Cl + ClCl (chlorine) ⇌ FC(Cl)C(F)Cl + Cl (hydrogen chloride)", "reaction_enthalpy_kj_per_mol": -114.9, "delta_g_kj_per_mol": -112.3}
{"reaction": "FCC(F)Cl + ClCl (chlorine) ⇌ FCC(F)(Cl)Cl + Cl (hydrogen chloride)", "reaction_enthalpy_kj_per_mol": -108.3, "delta_g_kj_per_mol": -104.9}
{"reaction": "FCC(F)Cl ⇌ FC=CF + Cl (hydrogen chloride)", "reaction_enthalpy_kj_per_mol": 78.9, "delta_g_kj_per_mol": 36.4}
{"reaction": "FCCC(F)CCl + O (water) ⇌ OCC(F)CCF + Cl (hydrogen chloride)", "reaction_enthalpy_kj_per_mol": 20.2, "delta_g_kj_per_mol": 23.0}
{"reaction": "FCCC(F)CCl ⇌ C=C(F)CCF + Cl (hydrogen chloride)", "reaction_enthalpy_kj_per_mol": 54.9, "delta_g_kj_per_mol": 9.8}
{"reaction": "FCCC(F)CCl + C (methane) ⇌ CCC(F)CCl + CF (fluoromethane)", "reaction_enthalpy_kj_per_mol": 23.0, "delta_g_kj_per_mol": 17.6}
{"reaction": "FCCC(F)CCl + ClCl (chlorine) ⇌ FCCC(F)C(Cl)Cl + Cl (hydrogen chloride)", "reaction_enthalpy_kj_per_mol": -104.7, "delta_g_kj_per_mol": -101.8}
{"reaction": "FCCC(F)CCl + C (methane) ⇌ CC(F)CCl + CCF", "reaction_enthalpy_kj_per_mol": 6.8, "delta_g_kj_per_mol": -1.7}
{"reaction": "FCCC(F)CCl + ClCl (chlorine) ⇌ FC(Cl)CC(F)CCl + Cl (hydrogen chloride)", "reaction_enthalpy_kj_per_mol": -128.3, "delta_g_kj_per_mol": -125.7}
{"reaction": "FCCC(F)F + C (methane) ⇌ CCC(F)F + CF (fluoromethane)", "reaction_enthalpy_kj_per_mol": 21.4, "delta_g_kj_per_mol": 16.5}
{"reaction": "FCCC(F)F + ClCl (chlorine) ⇌ FC(F)CC(F)Cl + Cl (hydrogen chloride)", "reaction_enthalpy_kj_per_mol": -125.1, "delta_g_kj_per_mol": -122.7}
{"reaction": "FCCC(F)F + C (methane) ⇌ CC(F)F + CCF", "reaction_enthalpy_kj_per_mol": 4.4, "delta_g_kj_per_mol": -3.5}
{"reaction": "FCCC(F)F + ClCl (chlorine) ⇌ FCC(Cl)C(F)F + Cl (hydrogen chloride)", "reaction_enthalpy_kj_per_mol": -105.3, "delta_g_kj_per_mol": -102.2}
{"reaction": "FCCC1CC1 + [H][H] (hydrogen) ⇌ CCCCCF", "reaction_enthalpy_kj_per_mol": -151.0, "delta_g_kj_per_mol": -119.4}
{"reaction": "FCCC1CC1 + C (methane) ⇌ CC1CC1 (methylcyclopropane) + CCF", "reaction_enthalpy_kj_per_mol": 11.0, "delta_g_kj_per_mol": 3.2}
{"reaction": "FCCC1CC1 + C (methane) ⇌ CCC1CC1 (ethylcyclopropane) + CF (fluoromethane)", "reaction_enthalpy_kj_per_mol": 25.9, "delta_g_kj_per_mol": 21.1}
{"reaction": "FCCC1CC1 + ClCl (chlorine) ⇌ FC(Cl)CC1CC1 + Cl (hydrogen chloride)", "reaction_enthalpy_kj_per_mol": -133.2, "delta_g_kj_per_mol": -130.5}
{"reaction": "FCCC1CC1 + ClCl (chlorine) ⇌ FCCC1(Cl)CC1 + Cl (hydrogen chloride)", "reaction_enthalpy_kj_per_mol": -125.7, "delta_g_kj_per_mol": -122.5}
{"reaction": "FCCC1CC1 + [H][H] (hydrogen) ⇌ CC(C)CCF", "reaction_enthalpy_kj_per_mol": -154.0, "delta_g_kj_per_mol": -121.6}
{"reaction": "FCC[SiH3] + C (methane) ⇌ CCF + C[SiH3]", "reaction_enthalpy_kj_per_mol": -0.7, "delta_g_kj_per_mol": -4.7}
{"reaction": "FCC[SiH3] + ClCl (chlorine) ⇌ FCC([SiH3])Cl + Cl (hydrogen chloride)", "reaction_enthalpy_kj_per_mol": -108.5, "delta_g_kj_per_mol": -105.7}
{"reaction": "FCC[SiH3] + C (methane) ⇌ CC[SiH3] + CF (fluoromethane)", "reaction_enthalpy_kj_per_mol": 27.7, "delta_g_kj_per_mol": 23.3}
{"reaction": "FCC[SiH3] + ClCl (chlorine) ⇌ FC(Cl)C[SiH3] + Cl (hydrogen chloride)", "reaction_enthalpy_kj_per_mol": -131.3, "delta_g_kj_per_mol": -128.3}